# Reaction energies, computed (gas phase, 298.15 K, ±4 kJ/mol)

reaction: type | ΔH (kJ/mol) | Gibbs energy of reaction (kJ/mol)
C[Si](C)(C)C(c1ccccc1)S(C)(=O)=O + ClCl (chlorine) = C[Si](C)(CCl)C(c1ccccc1)S(C)(=O)=O + Cl (hydrogen chloride): chlorination of a saturated carbon | -110 | -106